# Computed conformers (isolated molecules, atoms numbered as in the SMILES, hydrogens last, machine-learned potential, ±0.1 kcal/mol)

## O/N=C\ON[C@H]1CCCCO1

{"conformer": "1", "shape": "H12-O1-N2-C3 1°; N2-C3-O4-N5 -165°; C3-O4-N5-C6 115°; O4-N5-C6-C7 -62°; N5 on C6 equatorial", "energy_above_the_lowest_kcal_per_mol": 0.00}
{"conformer": "2", "shape": "H12-O1-N2-C3 -180°; N2-C3-O4-N5 177°; C3-O4-N5-C6 -107°; O4-N5-C6-C7 -47°; N5 on C6 equatorial", "energy_above_the_lowest_kcal_per_mol": 0.13}
{"conformer": "3", "shape": "H12-O1-N2-C3 180°; N2-C3-O4-N5 -176°; C3-O4-N5-C6 120°; O4-N5-C6-C7 54°; N5 on C6 equatorial", "energy_above_the_lowest_kcal_per_mol": 0.87}
{"conformer": "4", "shape": "H12-O1-N2-C3 -12°; N2-C3-O4-N5 28°; C3-O4-N5-C6 107°; O4-N5-C6-C7 168°; N5 on C6 axial", "energy_above_the_lowest_kcal_per_mol": 2.19}
{"conformer": "5", "shape": "H12-O1-N2-C3 0°; N2-C3-O4-N5 -6°; C3-O4-N5-C6 -115°; O4-N5-C6-C7 78°; N5 on C6 equatorial", "energy_above_the_lowest_kcal_per_mol": 2.62}

## CC[C@]1(Nc2[nH]cnc2NC(F)(F)F)CS[C@H]1C(C)=O

{"conformer": "1", "shape": "C1-C2-C3-N4 67°; C2-C3-N4-C5 -143°; C3-N4-C5-N6 -73°; N8-C9-N10-C11 -98°; C9-N10-C11-F12 54°; hydrogen bond N6-H···O20 1.98 Å", "energy_above_the_lowest_kcal_per_mol": 0.00}
{"conformer": "2", "shape": "C1-C2-C3-N4 -175°; C2-C3-N4-C5 -144°; C3-N4-C5-N6 -70°; N8-C9-N10-C11 94°; C9-N10-C11-F12 -174°; hydrogen bond N6-H···O20 1.97 Å", "energy_above_the_lowest_kcal_per_mol": 0.29}
{"conformer": "3", "shape": "C1-C2-C3-N4 59°; C2-C3-N4-C5 48°; C3-N4-C5-N6 -124°; N8-C9-N10-C11 59°; C9-N10-C11-F12 56°; hydrogen bond N4-H···O20 2.02 Å", "energy_above_the_lowest_kcal_per_mol": 0.68}
{"conformer": "4", "shape": "C1-C2-C3-N4 -58°; C2-C3-N4-C5 -140°; C3-N4-C5-N6 -69°; N8-C9-N10-C11 -97°; C9-N10-C11-F12 175°; hydrogen bond N6-H···O20 1.93 Å", "energy_above_the_lowest_kcal_per_mol": 0.86}
{"conformer": "5", "shape": "C1-C2-C3-N4 -177°; C2-C3-N4-C5 -86°; C3-N4-C5-N6 -98°; N8-C9-N10-C11 -103°; C9-N10-C11-F12 176°", "energy_above_the_lowest_kcal_per_mol": 4.25}

## CN(c1cc(OC(F)(F)F)cc([N+](=O)[O-])c1)c1cnncn1

{"conformer": "1", "shape": "C1-N2-C3-C4 -133°; C4-C5-O6-C7 -6°; C5-O6-C7-F8 -57°; C11-C12-N13-O14 -3°; C1-N2-C17-C18 -168°", "energy_above_the_lowest_kcal_per_mol": 0.00}
{"conformer": "2", "shape": "C1-N2-C3-C4 -119°; C4-C5-O6-C7 -9°; C5-O6-C7-F8 -56°; C11-C12-N13-O14 -1°; C1-N2-C17-C18 -174°", "energy_above_the_lowest_kcal_per_mol": 0.04}
{"conformer": "3", "shape": "C1-N2-C3-C4 -128°; C4-C5-O6-C7 174°; C5-O6-C7-F8 -178°; C11-C12-N13-O14 179°; C1-N2-C17-C18 -170°", "energy_above_the_lowest_kcal_per_mol": 0.08}
{"conformer": "4", "shape": "C1-N2-C3-C4 -122°; C4-C5-O6-C7 176°; C5-O6-C7-F8 -178°; C11-C12-N13-O14 178°; C1-N2-C17-C18 -172°", "energy_above_the_lowest_kcal_per_mol": 0.08}
{"conformer": "5", "shape": "C1-N2-C3-C4 59°; C4-C5-O6-C7 -179°; C5-O6-C7-F8 -61°; C11-C12-N13-O14 1°; C1-N2-C17-C18 -175°", "energy_above_the_lowest_kcal_per_mol": 0.31}

## C1CS[C@H]2CC[C@]2(OC[C@H]2CCC[C@@]34CCO[C@H]3CS[C@@H]24)C1

{"conformer": "1", "shape": "C6-C7-O8-C9 -77°; C7-O8-C9-C10 169°; O8-C9-C10-C11 179°; C5 on C4 equatorial; C6 on C7 equatorial; O8 on C7 axial; C9 on C10 equatorial; C15 on C14 axial; C18 on C14 equatorial; S20 on C21 axial", "energy_above_the_lowest_kcal_per_mol": 0.00}
{"conformer": "2", "shape": "C6-C7-O8-C9 -81°; C7-O8-C9-C10 176°; O8-C9-C10-C11 61°; C5 on C4 equatorial; C6 on C7 equatorial; O8 on C7 axial; C9 on C10 equatorial; C15 on C14 axial; C18 on C14 equatorial; S20 on C21 axial", "energy_above_the_lowest_kcal_per_mol": 1.45}
{"conformer": "3", "shape": "C6-C7-O8-C9 -78°; C7-O8-C9-C10 170°; O8-C9-C10-C11 -55°; C5 on C4 equatorial; C6 on C7 equatorial; O8 on C7 axial; C9 on C10 equatorial; C15 on C14 axial; C18 on C14 equatorial; S20 on C21 axial", "energy_above_the_lowest_kcal_per_mol": 3.06}

## C1CS[C@H]2CC[C@]2(OC[C@H]2CCC[C@@]34CCO[C@@H]3CS[C@@H]24)C1

{"conformer": "1", "shape": "C6-C7-O8-C9 -78°; C7-O8-C9-C10 169°; O8-C9-C10-C11 176°; C5 on C4 equatorial; C6 on C7 equatorial; O8 on C7 axial; C9 on C10 equatorial; C15 on C14 axial; C18 on C14 equatorial; S20 on C21 axial", "energy_above_the_lowest_kcal_per_mol": 0.00}
{"conformer": "2", "shape": "C6-C7-O8-C9 -44°; C7-O8-C9-C10 -66°; O8-C9-C10-C11 174°; C5 on C4 equatorial; C6 on C7 equatorial; O8 on C7 axial; C9 on C10 equatorial; C15 on C14 axial; C18 on C14 equatorial; S20 on C21 axial", "energy_above_the_lowest_kcal_per_mol": 4.56}
{"conformer": "3", "shape": "C6-C7-O8-C9 -74°; C7-O8-C9-C10 163°; O8-C9-C10-C11 173°", "energy_above_the_lowest_kcal_per_mol": 6.69}
{"conformer": "4", "shape": "C6-C7-O8-C9 152°; C7-O8-C9-C10 161°; O8-C9-C10-C11 174°; C5 on C4 equatorial; C6 on C7 equatorial; O8 on C7 axial; C9 on C10 equatorial; C15 on C14 axial; C18 on C14 equatorial; S20 on C21 axial", "energy_above_the_lowest_kcal_per_mol": 7.10}
{"conformer": "5", "shape": "C6-C7-O8-C9 -74°; C7-O8-C9-C10 170°; O8-C9-C10-C11 -179°", "energy_above_the_lowest_kcal_per_mol": 7.46}

## C1CS[C@H]2CC[C@]2(OC[C@@H]2CCC[C@@]34CCO[C@@H]3CS[C@H]24)C1

{"conformer": "1", "shape": "C6-C7-O8-C9 50°; C7-O8-C9-C10 -179°; O8-C9-C10-C11 -65°; C5 on C4 equatorial; C6 on C7 equatorial; O8 on C7 axial; C9 on C10 axial; C15 on C14 axial; C18 on C14 equatorial; S20 on C21 equatorial", "energy_above_the_lowest_kcal_per_mol": 0.00}
{"conformer": "2", "shape": "C6-C7-O8-C9 -68°; C7-O8-C9-C10 -165°; O8-C9-C10-C11 42°", "energy_above_the_lowest_kcal_per_mol": 2.05}
{"conformer": "3", "shape": "C6-C7-O8-C9 -68°; C7-O8-C9-C10 -173°; O8-C9-C10-C11 -64°", "energy_above_the_lowest_kcal_per_mol": 2.11}
{"conformer": "4", "shape": "C6-C7-O8-C9 47°; C7-O8-C9-C10 -176°; O8-C9-C10-C11 -61°", "energy_above_the_lowest_kcal_per_mol": 2.25}
{"conformer": "5", "shape": "C6-C7-O8-C9 -75°; C7-O8-C9-C10 180°; O8-C9-C10-C11 60°", "energy_above_the_lowest_kcal_per_mol": 2.76}